**Computed isomers of C8H13BO4 (gas phase, 298.15 K, ±0.01 eV)**

| isomer | relative enthalpy (eV) |
| --- | --- |
| O=C(/C=C(\O)C1CCC1)CB(O)O | 0.000 |
| O=C(/C=C(/O)C1CCC1)CB(O)O | 0.462 |